Heats of reaction, computed (gas phase, 298.15 K, ±0.6 kcal/mol)

reaction	reaction enthalpy (kcal/mol)	ΔG (kcal/mol)
CC(=O)CCC(=O)P(C)C + C = CC(=O)P(C)C + CCC(C)=O	7.6	4.5
O=[N+]([O-])[SiH2]OCC(F)F + ClCl = O=[N+]([O-])[SiH2]OCC(F)(F)Cl + Cl	-28.8	-28.4
c1ccc(CC2CCN2)cc1 + ClCl = Clc1ccccc1CC1CCN1 + Cl	-30.2	-29.5